Calculated geometry (isolated molecules, Å, at the energy minimum)

**CSC(=O)CC(=O)CO, C5H8O3S**

Rotational constants (GHz): 2.534, 0.818, 0.680

17
CSC(=O)CC(=O)CO
H 0.384 0.308 2.153
H 1.360 -0.852 1.199
O 1.357 2.286 0.963
C -0.507 -0.404 0.321
H 3.189 1.329 -0.640
S -2.022 -0.355 1.194
H -2.840 -1.880 -0.463
H -4.124 -0.914 0.308
C 2.198 0.900 -0.778
H 1.479 -0.794 -1.325
O 2.354 -0.459 -1.091
C 1.414 1.174 0.497
H -3.086 -0.188 -0.946
C 0.689 0.006 1.154
O -0.426 -0.726 -0.849
H 1.707 1.459 -1.580
C -3.126 -0.891 -0.119

**CSC(=O)CC(=O)OC(C)=O, C6H8O4S**

Rotational constants (GHz): 1.543, 0.619, 0.502

19
CSC(=O)CC(=O)OC(C)=O
O 0.036 1.321 1.550
C 0.769 -2.956 -1.674
S -0.569 -2.744 -0.493
H -2.098 0.192 0.145
H 0.955 3.545 -0.672
H -2.049 -1.262 1.170
O 0.453 -0.340 -0.731
O -1.054 0.075 3.021
C -0.403 -1.018 -0.213
C -0.147 2.124 0.443
H 1.631 3.175 0.941
H 0.585 -2.347 -2.554
H 0.784 -4.009 -1.942
C -0.861 0.327 1.872
H 1.711 -2.670 -1.219
C 1.142 2.768 0.060
C -1.457 -0.465 0.731
O -1.215 2.285 -0.070
H 1.785 1.999 -0.364

**CSC(=O)CC(=O)c1ccc(C(F)(F)F)cc1, C11H9F3O2S**

Rotational constants (GHz): 0.825, 0.191, 0.176

26
CSC(=O)CC(=O)c1ccc(C(F)(F)F)cc1
C -1.029 -0.461 -0.171
F 1.193 0.202 -4.552
H -0.378 -2.825 -2.519
C -0.435 0.636 -0.793
C 0.885 -0.955 -3.963
C -1.007 -1.711 -0.798
H 0.642 1.334 -2.515
F 2.026 -1.642 -3.819
H -2.282 0.856 2.782
F 0.122 -1.648 -4.816
O -2.269 -1.310 1.648
C -1.650 0.968 1.903
C -0.241 1.342 2.333
C 0.181 0.486 -2.032
H 1.977 1.982 4.069
O 0.348 2.309 1.910
H -0.433 1.607 -0.321
C -0.396 -1.862 -2.030
C 0.197 -0.758 -2.643
C 2.077 0.981 3.661
H -2.025 1.779 1.281
H 2.564 1.027 2.692
H 2.647 0.353 4.339
S 0.458 0.218 3.496
H -1.474 -2.548 -0.301
C -1.698 -0.359 1.160

**CSC(=O)CC(N)=O, C4H7NO2S**

Rotational constants (GHz): 4.045, 0.913, 0.787

15
CSC(=O)CC(N)=O
H 1.436 -0.443 -1.480
H 1.280 3.191 0.448
C -1.511 -2.314 1.119
H -1.561 -3.386 1.285
N 0.780 2.415 0.053
C -0.282 -0.290 -0.181
S -0.155 -2.034 -0.026
O -1.103 0.366 0.425
H -2.440 -1.957 0.686
H -0.138 2.175 0.388
H 0.139 0.622 -2.029
C 1.495 1.509 -0.651
H -1.320 -1.797 2.054
O 2.668 1.643 -0.936
C 0.712 0.300 -1.156

**C[Si](C)(C)C(=O)CC(=O)C(F)(F)F, C7H11F3O2Si**

Rotational constants (GHz): 1.258, 0.379, 0.360

24
C[Si](C)(C)C(=O)CC(=O)C(F)(F)F
H -0.749 2.115 -2.954
H 1.926 0.928 -1.879
H 2.027 0.242 -0.262
O 0.754 -0.302 2.102
F 1.728 -3.053 0.779
H -1.640 -1.982 1.344
O -2.498 0.191 0.509
H 0.445 3.392 -0.320
H -1.316 0.446 -2.924
C -1.232 1.359 -2.334
F 2.090 -2.469 2.823
F 0.327 -3.607 2.326
C -1.350 -0.138 0.268
H 0.422 2.435 1.168
C -0.104 2.629 0.233
H -2.238 1.702 -2.096
C 1.399 0.311 -1.149
H -1.092 3.025 0.472
H -0.605 -2.139 -0.076
C 0.365 -1.341 1.639
Si -0.263 1.073 -0.769
H 1.304 -0.687 -1.582
C 1.152 -2.641 1.914
C -0.851 -1.490 0.770

**C[Si](C)(C)C(=O)CC(=O)C1CCC1, C10H18O2Si**

Rotational constants (GHz): 1.389, 0.363, 0.346

31
C[Si](C)(C)C(=O)CC(=O)C1CCC1
H -0.032 3.768 0.355
O -2.333 0.081 -0.029
H 1.406 -3.366 0.017
H 2.536 -2.297 -0.838
H 2.155 -3.805 -2.805
C -0.042 0.505 2.711
H 0.173 0.976 3.671
C 0.484 -1.730 -1.231
C 0.396 3.076 1.082
Si -0.812 1.734 1.540
O 1.746 0.099 -0.355
C 0.736 -0.291 -0.904
C -2.404 2.416 2.219
H -0.716 -0.334 2.891
H -3.126 1.613 2.361
H 0.049 1.648 -1.463
H -0.265 -2.194 -3.327
C -0.384 0.670 -1.261
H -0.511 -2.006 -0.876
C 1.558 -2.773 -0.880
C 0.641 -2.129 -2.729
H -2.843 3.148 1.540
H 0.893 0.118 2.306
H -2.238 2.904 3.180
C -1.304 0.736 -0.038
H 0.560 -4.240 -2.167
H -0.962 0.303 -2.108
H 0.680 3.655 1.962
C 1.296 -3.443 -2.247
H 1.301 2.642 0.654
H 1.362 -1.483 -3.230